Geometry (calculated, gas phase, Å, at the energy minimum)

16
C6H7FO2
H -0.5289 1.4161 -0.3862
H 0.3311 -1.4981 -0.5380
C 1.4675 0.9896 -1.0173
C 1.3597 -0.3121 0.8447
C 0.0959 -0.6030 0.0473
O 1.7212 -0.7907 1.8719
C -2.2836 -0.3667 0.7942
H -0.4409 0.4056 -1.8429
H -0.8695 -1.5911 1.7421
C -1.0702 -0.8937 0.9382
H 1.6734 2.0347 -1.2230
H -3.0815 -0.6253 1.4739
C 0.0087 0.6041 -0.8748
H -2.5178 0.3304 0.0013
O 2.0890 0.6505 0.1911
F 2.0460 0.2496 -2.0223
SMILES: C=C[C@H]1C[C@H](F)OC1=O

16
C6H7FO2
C 0.5948 0.1121 -1.4419
H -0.0347 -1.2577 1.4980
C -0.7727 2.2882 0.9314
H -1.6875 0.5447 0.2034
C 0.5557 -1.1002 0.6003
F -1.3644 -1.9728 -0.4798
C -0.7590 1.0650 0.4083
H 1.5836 -1.4034 0.7907
H 1.3633 0.9288 0.3653
H 0.1452 2.8226 1.1353
C 0.5053 0.3316 0.0650
O 0.8461 0.8996 -2.2962
C 0.0086 -1.9075 -0.5620
H 0.3735 -2.9251 -0.6556
O 0.3451 -1.2113 -1.7258
H -1.7027 2.7852 1.1636
SMILES: C=C[C@H]1C[C@@H](F)OC1=O